# Bond dissociation enthalpies (computed, gas phase, 298.15 K, machine-learned potential, ±2 kJ/mol)

## N#Cc1cccc(C(=O)O)c1

bond: radicals formed, bond dissociation enthalpy (kJ/mol)
C-C: N#Cc1c[c]ccc1 + O=[C]O, 445
C-O: N#Cc1cccc([C]=O)c1 + [OH] (hydroxyl radical), 461
O-H: N#Cc1cccc(C([O])=O)c1 + [H] (hydrogen atom), 463
C-H: N#Cc1c[c]cc(C(=O)O)c1 + [H] (hydrogen atom), 476
C-H: N#Cc1cc[c]c(C(=O)O)c1 + [H] (hydrogen atom), 479
C-H: N#Cc1[c]ccc(C(=O)O)c1 + [H] (hydrogen atom), 480
C-H: N#Cc1[c]c(C(=O)O)ccc1 + [H] (hydrogen atom), 484
C-C: [C]#N + O=C(O)c1c[c]ccc1, 556

## N#Cc1cccc(N)c1

N-H: N#Cc1cccc([NH])c1 + [H] (hydrogen atom), 389
C-N: N#Cc1c[c]ccc1 + [NH2] (amino radical), 441
C-H: N#Cc1c[c]cc(N)c1 + [H] (hydrogen atom), 473
C-H: N#Cc1cc[c]c(N)c1 + [H] (hydrogen atom), 475
C-H: N#Cc1[c]c(N)ccc1 + [H] (hydrogen atom), 481
C-H: N#Cc1[c]ccc(N)c1 + [H] (hydrogen atom), 483
C-C: [C]#N + Nc1c[c]ccc1, 561

## N#Cc1cccc(O)c1

O-H: N#Cc1cccc([O])c1 + [H] (hydrogen atom), 377
C-O: N#Cc1c[c]ccc1 + [OH] (hydroxyl radical), 468
C-H: N#Cc1c[c]cc(O)c1 + [H] (hydrogen atom), 475
C-H: N#Cc1cc[c]c(O)c1 + [H] (hydrogen atom), 476
C-H: N#Cc1[c]c(O)ccc1 + [H] (hydrogen atom), 482
C-H: N#Cc1[c]ccc(O)c1 + [H] (hydrogen atom), 483
C-C: [C]#N + Oc1c[c]ccc1, 558

## NC(=O)c1cccc(-c2ccccc2)c1

C-N: [NH2] (amino radical) + O=[C]c1cccc(-c2ccccc2)c1, 410
C-C: N[C]=O + [c]1cccc(-c2ccccc2)c1, 421
N-H: [NH]C(=O)c1cccc(-c2ccccc2)c1 + [H] (hydrogen atom), 462
C-H: NC(=O)c1[c]c(-c2ccccc2)ccc1 + [H] (hydrogen atom), 463
C-H: NC(=O)c1[c]ccc(-c2ccccc2)c1 + [H] (hydrogen atom), 465
C-H: NC(=O)c1cccc(-c2[c]cccc2)c1 + [H] (hydrogen atom), 471
C-H: NC(=O)c1cccc(-c2c[c]ccc2)c1 + [H] (hydrogen atom), 472
C-H: NC(=O)c1cc[c]c(-c2ccccc2)c1 + [H] (hydrogen atom), 472
C-H: NC(=O)c1c[c]cc(-c2ccccc2)c1 + [H] (hydrogen atom), 472
C-H: NC(=O)c1cccc(-c2cc[c]cc2)c1 + [H] (hydrogen atom), 473
C-C: NC(=O)c1c[c]ccc1 + [c]1ccccc1 (phenyl radical), 495